# Computed deprotonation enthalpies of CN=C(S)CCC#N (isolated molecules, 298.15 K, ±0.5 kcal/mol)

ion formed	atom	deprotonation enthalpy (kcal/mol)
CN=C([S-])CCC#N	S	326.7
CN=C(S)C[CH-]C#N	C	367.2